# Electron affinities of radicals, calculated (isolated molecules, 298.15 K, ±1.9 kJ/mol)

radical	anion	electron affinity (kJ/mol)
[NH]Cc1cnc(Br)s1	[NH-]Cc1cnc(Br)s1	158
[NH]CC1(N)COCO1	[NH-]CC1(N)COCO1	119